Geometry and vibrations of COC(=O)[C@@]12CCSC[C@@H]1CCC[C@H]2S(N)(=O)=O, C11H19NO4S2 (computed, isolated molecules, Å, at the energy minimum)

Vibrational wavenumbers, cm⁻¹: 63, 88, 98, 111, 138, 161, 168, 178, 181, 207, 229, 234, 255, 268, 289, 303, 322, 343, 366, 377, 400, 433, 462, 477, 487, 512, 535, 576, 636, 667, 686, 693, 718, 738, 768, 790, 831, 846, 893, 895, 906, 926, 957, 979, 1004, 1013, 1046, 1059, 1064, 1093, 1108, 1119, 1130, 1146, 1173, 1181, 1185, 1190, 1215, 1228, 1255, 1266, 1280, 1288, 1308, 1317, 1329, 1341, 1349, 1374, 1380, 1389, 1398, 1401, 1402, 1473, 1474, 1480, 1484, 1494, 1496, 1499, 1507, 1512, 1576, 1762, 3036, 3042, 3047, 3049, 3052, 3057, 3062, 3070, 3074, 3091, 3100, 3107, 3109, 3114, 3118, 3159, 3185, 3492, 3620
Zero-point energy: 8.404 eV
Entropy at 298.15 K (vibrations below 60 cm^-1 counted as 60): 546.7 J/(mol K)
Rotational constants (GHz): 0.543, 0.339, 0.257

37
COC(=O)[C@@]12CCSC[C@@H]1CCC[C@H]2S(N)(=O)=O C11H19NO4S2
C -1.45 -3.21 1.38
O -0.61 -2.05 1.37
C -0.49 -1.47 0.18
O -0.93 -1.94 -0.84
C 0.24 -0.13 0.26
C 1.34 -0.19 1.34
C 2.42 -1.23 1.05
S 3.34 -0.85 -0.45
C 1.91 -0.80 -1.55
C 0.83 0.21 -1.14
C 1.34 1.64 -1.24
C 0.25 2.65 -0.88
C -0.26 2.39 0.53
C -0.78 0.96 0.73
S -2.47 0.78 0.14
N -2.37 0.56 -1.48
O -3.15 2.03 0.32
O -2.98 -0.40 0.77
H -1.04 -3.98 0.73
H -1.47 -3.55 2.41
H -2.45 -2.93 1.05
H 1.82 0.79 1.42
H 0.87 -0.42 2.29
H 3.15 -1.24 1.86
H 2.00 -2.23 0.98
H 1.49 -1.80 -1.63
H 2.30 -0.53 -2.53
H 0.02 0.09 -1.86
H 1.69 1.81 -2.26
H 2.21 1.78 -0.59
H 0.64 3.66 -0.94
H -0.57 2.57 -1.59
H 0.55 2.54 1.24
H -1.05 3.08 0.80
H -0.95 0.79 1.79
H -3.14 1.03 -1.94
H -2.29 -0.42 -1.72